Reaction thermochemistry, computed (isolated molecules, 298.15 K, ±0.6 kcal/mol)

reaction,reaction enthalpy (kcal/mol),ΔG (kcal/mol),log10 K
CP(C)C(=O)C=O + CO -> COC(O)(C=O)P(C)C,-11.2,2.1,-1.6
CP(C)C(=O)C=O + [H][H] -> CP(C)C(O)C=O,-22.6,-13.1,9.6
CS(=O)(=O)C(=O)C=O + CN -> CN=CC(=O)S(C)(=O)=O + O,-10.7,-9.5,7.0
CS(=O)(=O)C(=O)C=O + NO -> CS(=O)(=O)C(=O)C=NO + O,-18.8,-17.3,12.7